**Conformers (calculated, isolated molecules, atoms numbered as in the SMILES, hydrogens last, from a machine-learned potential, ±0.1 kcal/mol)**

O=C(O)[C@H]1SCSc2c(/C=N\O)csc21:

| conformer | shape | ΔE (kcal/mol) |
| --- | --- | --- |
| 1 | O1-C2-O3-H16 2°; O1-C2-C4-S5 -84°; C8-C9-C10-N11 -176°; C10-N11-O12-H21 179° | 0.00 |
| 2 | O1-C2-O3-H16 0°; O1-C2-C4-S5 105°; C8-C9-C10-N11 -176°; C10-N11-O12-H21 180° | 0.82 |

O=C(O)[C@H]1c2cccnc2CC[C@H]1/C=N\c1ccc2[nH]ncc2c1:

| conformer | shape | ΔE (kcal/mol) |
| --- | --- | --- |
| 1 | O1-C2-O3-H25 2°; O1-C2-C4-C5 -100°; C12-C13-C14-N15 -158°; C14-N15-C16-C17 -107° | 0.00 |
| 2 | O1-C2-O3-H25 0°; O1-C2-C4-C5 96°; C12-C13-C14-N15 -166°; C14-N15-C16-C17 -108° | 0.57 |
| 3 | O1-C2-O3-H25 0°; O1-C2-C4-C5 95°; C12-C13-C14-N15 -163°; C14-N15-C16-C17 -105° | 0.58 |
| 4 | O1-C2-O3-H25 2°; O1-C2-C4-C5 -96°; C12-C13-C14-N15 -119°; C14-N15-C16-C17 76° | 0.63 |
| 5 | O1-C2-O3-H25 -1°; O1-C2-C4-C5 -20°; C12-C13-C14-N15 -99°; C14-N15-C16-C17 -95° | 1.42 |

O=C(O)[C@H]1c2nc(C(F)(F)F)nnc2C[C@@H]1CNc1cc[nH]c1:

| conformer | shape | ΔE (kcal/mol) |
| --- | --- | --- |
| 1 | O1-C2-O3-H24 173°; O1-C2-C4-C5 -147°; N6-C7-C8-F9 -61°; C15-C16-C17-N18 -64°; C16-C17-N18-C19 -105°; hydrogen bond O3-H···N6 1.94 Å | 0.00 |
| 2 | O1-C2-O3-H24 1°; O1-C2-C4-C5 -88°; N6-C7-C8-F9 -59°; C15-C16-C17-N18 -176°; C16-C17-N18-C19 -180° | 0.96 |
| 3 | O1-C2-O3-H24 0°; O1-C2-C4-C5 -73°; N6-C7-C8-F9 -60°; C15-C16-C17-N18 -174°; C16-C17-N18-C19 -83° | 1.85 |
| 4 | O1-C2-O3-H24 171°; O1-C2-C4-C5 -138°; N6-C7-C8-F9 176°; C15-C16-C17-N18 -172°; C16-C17-N18-C19 -173°; hydrogen bond O3-H···N6 1.99 Å; hydrogen bond N18-H···O1 2.29 Å | 2.63 |
| 5 | O1-C2-O3-H24 173°; O1-C2-C4-C5 -148°; N6-C7-C8-F9 -128°; C15-C16-C17-N18 -60°; C16-C17-N18-C19 108°; hydrogen bond O3-H···N6 1.93 Å | 2.95 |

O=C(O)/C=C/NCn1ncc2c1CCO2:

| conformer | shape | ΔE (kcal/mol) |
| --- | --- | --- |
| 1 | O1-C2-O3-H16 0°; O1-C2-C4-C5 2°; C4-C5-N6-C7 -13°; C5-N6-C7-N8 -81°; N6-C7-N8-N9 -76° | 0.00 |
| 2 | O1-C2-O3-H16 0°; O1-C2-C4-C5 2°; C4-C5-N6-C7 -14°; C5-N6-C7-N8 -79°; N6-C7-N8-N9 -77° | 0.05 |
| 3 | O1-C2-O3-H16 0°; O1-C2-C4-C5 -176°; C4-C5-N6-C7 -16°; C5-N6-C7-N8 -77°; N6-C7-N8-N9 -73° | 0.28 |
| 4 | O1-C2-O3-H16 1°; O1-C2-C4-C5 -179°; C4-C5-N6-C7 154°; C5-N6-C7-N8 -74°; N6-C7-N8-N9 -87° | 1.12 |
| 5 | O1-C2-O3-H16 1°; O1-C2-C4-C5 -178°; C4-C5-N6-C7 157°; C5-N6-C7-N8 -76°; N6-C7-N8-N9 -91° | 1.12 |

O=C(O)/C=C/c1cc(F)ccn1:

| conformer | shape | ΔE (kcal/mol) |
| --- | --- | --- |
| 1 | O1-C2-O3-H13 0°; O1-C2-C4-C5 0°; C4-C5-C6-C7 -180° | 0.00 |
| 2 | O1-C2-O3-H13 0°; O1-C2-C4-C5 -180°; C4-C5-C6-C7 -180° | 0.47 |
| 3 | O1-C2-O3-H13 0°; O1-C2-C4-C5 0°; C4-C5-C6-C7 2° | 1.29 |
| 4 | O1-C2-O3-H13 0°; O1-C2-C4-C5 179°; C4-C5-C6-C7 0° | 1.39 |
| 5 | O1-C2-O3-H13 -180°; O1-C2-C4-C5 1°; C4-C5-C6-C7 -180° | 4.81 |

O=C(O)CC(=O)[C@H]1CCC[C@H]1F:

| conformer | shape | ΔE (kcal/mol) |
| --- | --- | --- |
| 1 | O1-C2-O3-H13 0°; O1-C2-C4-C5 22°; C2-C4-C5-O6 123°; C4-C5-C7-C8 -167° | 0.00 |
| 2 | O1-C2-O3-H13 -174°; O1-C2-C4-C5 153°; C2-C4-C5-O6 30°; C4-C5-C7-C8 -178°; hydrogen bond O3-H···O6 1.77 Å | 0.01 |
| 3 | O1-C2-O3-H13 1°; O1-C2-C4-C5 -6°; C2-C4-C5-O6 105°; C4-C5-C7-C8 -81° | 1.09 |
| 4 | O1-C2-O3-H13 1°; O1-C2-C4-C5 9°; C2-C4-C5-O6 -107°; C4-C5-C7-C8 -25° | 1.18 |
| 5 | O1-C2-O3-H13 -176°; O1-C2-C4-C5 163°; C2-C4-C5-O6 20°; C4-C5-C7-C8 -31°; hydrogen bond O3-H···O6 1.74 Å | 1.51 |